**Conformers of COc1ccc(/C=C/OCC(F)F)cc1, calculated (isolated molecules, atoms numbered as in the SMILES, hydrogens last, ±0.1 kcal/mol)**

| conformer | shape | energy above the lowest (kcal/mol) |
| --- | --- | --- |
| 1 | C1-O2-C3-C4 179°; C5-C6-C7-C8 -27°; C7-C8-O9-C10 -2°; C8-O9-C10-C11 -178°; O9-C10-C11-F12 68° | 0.00 |
| 2 | C1-O2-C3-C4 1°; C5-C6-C7-C8 -154°; C7-C8-O9-C10 1°; C8-O9-C10-C11 80°; O9-C10-C11-F12 68° | 1.18 |
| 3 | C1-O2-C3-C4 0°; C5-C6-C7-C8 29°; C7-C8-O9-C10 1°; C8-O9-C10-C11 80°; O9-C10-C11-F12 68° | 1.25 |
| 4 | C1-O2-C3-C4 -1°; C5-C6-C7-C8 24°; C7-C8-O9-C10 175°; C8-O9-C10-C11 -84°; O9-C10-C11-F12 -172° | 1.45 |
| 5 | C1-O2-C3-C4 179°; C5-C6-C7-C8 -153°; C7-C8-O9-C10 2°; C8-O9-C10-C11 177°; O9-C10-C11-F12 -60° | 1.69 |